**Tautomers, computed (gas phase, 298.15 K, ±0.019 eV)**

tautomer A: tautomer B | ΔH (A to B) (eV) | ΔG (A to B) (eV)
C#CCC(O)C(=O)CP(C)C: C#CCC(O)C(O)=CP(C)C | 0.357 | 0.329
C#CCC(O)C(=O)CP(C)C: C#CC=C(O)C(O)CP(C)C | 0.301 | 0.277
C#CCC(O)C(=O)CP(C)C: C#CCC(O)=C(O)CP(C)C | 0.425 | 0.422
C#CCC(O)C(=O)CP(C)C: C#CCC(=O)C(O)CP(C)C | 0.089 | 0.071
C#CCC(O)C(C)=O: C#CCC(O)=C(C)O | 0.413 | 0.410
C#CCC(O)C(C)=O: C#CC=C(O)C(C)O | 0.276 | 0.285
C#CCC(O)C(C)=O: C#CCC(=O)C(C)O | 0.071 | 0.071
C#CCC(O)C(C)=O: C#CCC(O)C(=C)O | 0.514 | 0.534
C=C(C)C(O)C(=O)CC: C=CC(O)=C(O)C(C)C | 0.342 | 0.373
C=C(C)C(O)C(=O)CC: C=CC(O)C(=O)C(C)C | 0.157 | 0.167
C=C(C)C(O)C(=O)CC: CC=C(O)C(=O)C(C)C | -0.317 | -0.308
C=C(C)C(O)C(=O)CC: C=CC(O)C(O)=C(C)C | 0.637 | 0.632
C=C(C)C(O)C(=O)CC1CC1: CC(C)C(O)C(=O)CC1=CC1 | 1.047 | 1.018
C=C(C)C(O)C(=O)CC1CC1: CC(C)C(O)=C(O)C=C1CC1 | 0.622 | 0.600
C=C(C)C(O)C(=O)CC1CC1: CC(C)C(=O)C(O)CC1=CC1 | 1.029 | 0.995
C=C(C)C(O)C(=O)CC1CC1: CC(C)C(=O)C(O)=CC1CC1 | -0.381 | -0.390
C=C(C)C(O)C(=O)CCC: CC=CC(O)C(=O)C(C)C | 0.028 | 0.008
C=C(C)C(O)C(=O)CCC: C=CCC(O)=C(O)C(C)C | 0.483 | 0.485
C=C(C)C(O)C(=O)CCC: C=C(C)C(O)=C(O)CCC | 0.402 | 0.389
C=C(C)C(O)C(=O)CCC: C=CCC(=O)C(O)C(C)C | 0.094 | 0.094
C=C(C)C(O)C(=O)CCF: C=C(C)C(O)=C(O)CCF | 0.316 | 0.332
C=C(C)C(O)C(=O)CCF: C=C(C)C(=O)C(O)CCF | -0.030 | -0.036
C=C(C)C(O)C(=O)CCF: CC(C)=C(O)C(O)=CCF | 0.315 | 0.309
C=C(C)C(O)C(=O)CCF: CC(C)C(=O)C(O)=CCF | -0.266 | -0.275
C=C(C)C(O)C(=O)CO: CC(C)=C(O)C(O)C=O | -0.039 | -0.033
C=C(C)C(O)C(=O)CO: CC(C)=C(O)C(O)=CO | 0.227 | 0.229
C=C(C)C(O)C(=O)CO: CC(C)C(=O)C(=O)CO | -0.397 | -0.408
C=C(C)C(O)C(=O)CO: CC(C)C(O)C(=O)C=O | -0.195 | -0.190
C=C(C)C(O)C(C)=O: C=C(O)C(=O)C(C)C | -0.192 | -0.158
C=C(C)C(O)C(C)=O: CC(=O)C(=O)C(C)C | -0.394 | -0.409
C=C(C)C(O)C(C)=O: C=C(C)C(=O)C(C)O | 0.001 | 0.023
C=C(C)C(O)C(C)=O: C=C(O)C(O)=C(C)C | 0.430 | 0.446